## Calculated conformers of CC(=O)N/C=C/C=C\C=C\c1ccc(Cl)cc1 (gas phase, atoms numbered as in the SMILES, hydrogens last, ±0.4 kJ/mol)

conformer	shape	ΔE (kJ/mol)
1	C1-C2-N4-C5 -178°; C2-N4-C5-C6 -179°; C5-C6-C7-C8 -179°; C7-C8-C9-C10 180°; C9-C10-C11-C12 6°	0.0
2	C1-C2-N4-C5 -178°; C2-N4-C5-C6 -2°; C5-C6-C7-C8 -180°; C7-C8-C9-C10 179°; C9-C10-C11-C12 -174°	5.0
3	C1-C2-N4-C5 0°; C2-N4-C5-C6 179°; C5-C6-C7-C8 -180°; C7-C8-C9-C10 -180°; C9-C10-C11-C12 -177°	5.3
4	C1-C2-N4-C5 -179°; C2-N4-C5-C6 -2°; C5-C6-C7-C8 179°; C7-C8-C9-C10 -180°; C9-C10-C11-C12 -176°	5.4
5	C1-C2-N4-C5 -179°; C2-N4-C5-C6 -180°; C5-C6-C7-C8 177°; C7-C8-C9-C10 -39°; C9-C10-C11-C12 165°	13.0